## Reaction energies (computed, gas phase, 298.15 K, machine-learned potential, ±0.04 eV)

{"reaction": "C=Cc1cc(Cl)c(-c2ccccc2)nn1 + hydrogen chloride, Cl ⇌ C=Cc1ccc(-c2ccccc2)nn1 + chlorine, ClCl", "type": "reverse of the chlorination of the aromatic ring", "heat_of_reaction_ev": 1.131, "delta_g_ev": 1.105}
{"reaction": "BrCCc1ccc(-c2ccccc2)nn1 ⇌ C=Cc1ccc(-c2ccccc2)nn1 + hydrogen bromide, Br", "type": "reverse of the addition of hydrogen bromide to the C=C bond", "heat_of_reaction_ev": 0.689, "delta_g_ev": 0.207}
{"reaction": "C=Cc1cc([N+](=O)[O-])c(-c2ccccc2)nn1 + water, O ⇌ C=Cc1ccc(-c2ccccc2)nn1 + nitric acid, O[N+](=O)[O-]", "type": "reverse of the nitration of the aromatic ring with nitric acid", "heat_of_reaction_ev": 0.959, "delta_g_ev": 0.901}
{"reaction": "OCCc1ccc(-c2ccccc2)nn1 ⇌ C=Cc1ccc(-c2ccccc2)nn1 + water, O", "type": "reverse of the addition of water to the C=C bond", "heat_of_reaction_ev": 0.419, "delta_g_ev": -0.083}